Calculated enthalpies of homolysis (isolated molecules, 298.15 K, from a machine-learned potential, ±0.5 kcal/mol)

**CC(C)(C)CCOS(C)(=O)=O**

bond	radicals formed	enthalpy of homolysis (kcal/mol)
C-C	methyl radical, [CH3] + C[C](C)CCOS(C)(=O)=O	86.2
C-C	tert-butyl radical, C[C](C)C + [CH2]COS(C)(=O)=O	87.1
C-C	[CH2]C(C)(C)C + [CH2]OS(C)(=O)=O	90.3
C-O	[CH2]CC(C)(C)C + CS([O])(=O)=O	87.7
O-S	CC(C)(C)CC[O] + C[S](=O)=O	81.6
C-S	CC(C)(C)CCO[S](=O)=O + methyl radical, [CH3]	78.2
C-H	[CH2]C(C)(C)CCOS(C)(=O)=O + hydrogen atom, [H]	102.0
C-H	CC(C)(C)[CH]COS(C)(=O)=O + hydrogen atom, [H]	99.3
C-H	CC(C)(C)C[CH]OS(C)(=O)=O + hydrogen atom, [H]	97.1
C-H	[CH2]S(=O)(=O)OCCC(C)(C)C + hydrogen atom, [H]	105.2

**CC(C)C(C)OS(C)(=O)=O**

bond	radicals formed	enthalpy of homolysis (kcal/mol)
C-C	methyl radical, [CH3] + C[CH]C(C)OS(C)(=O)=O	88.3
C-C	isopropyl radical, C[CH]C + C[CH]OS(C)(=O)=O	88.0
C-C	CC(C)[CH]OS(C)(=O)=O + methyl radical, [CH3]	91.6
C-O	C[CH]C(C)C + CS([O])(=O)=O	90.2
O-S	CC(C)C(C)[O] + C[S](=O)=O	83.0
C-S	CC(C)C(C)O[S](=O)=O + methyl radical, [CH3]	78.1
C-H	[CH2]C(C)C(C)OS(C)(=O)=O + hydrogen atom, [H]	102.1
C-H	C[C](C)C(C)OS(C)(=O)=O + hydrogen atom, [H]	97.0
C-H	C[C](OS(C)(=O)=O)C(C)C + hydrogen atom, [H]	99.2
C-H	[CH2]C(OS(C)(=O)=O)C(C)C + hydrogen atom, [H]	102.8
C-H	[CH2]S(=O)(=O)OC(C)C(C)C + hydrogen atom, [H]	105.1

**CC(C)OS(C)(=O)=O**

bond	radicals formed	enthalpy of homolysis (kcal/mol)
C-C	methyl radical, [CH3] + C[CH]OS(C)(=O)=O	90.1
C-O	isopropyl radical, C[CH]C + CS([O])(=O)=O	89.7
O-S	CC(C)[O] + C[S](=O)=O	82.9
C-S	CC(C)O[S](=O)=O + methyl radical, [CH3]	77.8
C-H	[CH2]C(C)OS(C)(=O)=O + hydrogen atom, [H]	103.2
C-H	C[C](C)OS(C)(=O)=O + hydrogen atom, [H]	98.8
C-H	[CH2]S(=O)(=O)OC(C)C + hydrogen atom, [H]	105.2

**CC(C=O)OS(C)(=O)=O**

bond	radicals formed	enthalpy of homolysis (kcal/mol)
C-C	methyl radical, [CH3] + CS(=O)(=O)O[CH]C=O	83.0
C-C	C[CH]OS(C)(=O)=O + formyl radical, [CH]=O	80.5
C-O	C[CH]C=O + CS([O])(=O)=O	77.2
O-S	CC([O])C=O + C[S](=O)=O	80.8
C-S	CC(C=O)O[S](=O)=O + methyl radical, [CH3]	78.4
C-H	[CH2]C(C=O)OS(C)(=O)=O + hydrogen atom, [H]	103.3
C-H	C[C](C=O)OS(C)(=O)=O + hydrogen atom, [H]	87.5
C-H	CC([C]=O)OS(C)(=O)=O + hydrogen atom, [H]	90.0
C-H	[CH2]S(=O)(=O)OC(C)C=O + hydrogen atom, [H]	104.7

**CC(CCO)OS(C)(=O)=O**

bond	radicals formed	enthalpy of homolysis (kcal/mol)
C-C	methyl radical, [CH3] + CS(=O)(=O)O[CH]CCO	92.9
C-C	C[CH]OS(C)(=O)=O + [CH2]CO	93.4
C-C	[CH2]C(C)OS(C)(=O)=O + [CH2]O	91.5
C-O	[CH2]CC(C)OS(C)(=O)=O + hydroxyl radical, [OH]	97.4
C-O	C[CH]CCO + CS([O])(=O)=O	93.3
O-S	CC([O])CCO + C[S](=O)=O	84.8
C-S	CC(CCO)O[S](=O)=O + methyl radical, [CH3]	81.3
C-H	[CH2]C(CCO)OS(C)(=O)=O + hydrogen atom, [H]	103.2
C-H	C[C](CCO)OS(C)(=O)=O + hydrogen atom, [H]	99.4
C-H	CC([CH]CO)OS(C)(=O)=O + hydrogen atom, [H]	100.9
C-H	CC(C[CH]O)OS(C)(=O)=O + hydrogen atom, [H]	95.5
O-H	CC(CC[O])OS(C)(=O)=O + hydrogen atom, [H]	107.3
C-H	[CH2]S(=O)(=O)OC(C)CCO + hydrogen atom, [H]	105.3

**CC(CCl)OS(C)(=O)=O**

bond	radicals formed	enthalpy of homolysis (kcal/mol)
C-C	methyl radical, [CH3] + CS(=O)(=O)O[CH]CCl	89.5
C-C	C[CH]OS(C)(=O)=O + [CH2]Cl	88.1
C-Cl	[CH2]C(C)OS(C)(=O)=O + chlorine atom, [Cl]	85.6
C-O	C[CH]CCl + CS([O])(=O)=O	87.7
O-S	CC([O])CCl + C[S](=O)=O	82.7
C-S	CC(CCl)O[S](=O)=O + methyl radical, [CH3]	79.3
C-H	[CH2]C(CCl)OS(C)(=O)=O + hydrogen atom, [H]	103.7
C-H	C[C](CCl)OS(C)(=O)=O + hydrogen atom, [H]	98.0
C-H	CC([CH]Cl)OS(C)(=O)=O + hydrogen atom, [H]	98.5
C-H	[CH2]S(=O)(=O)OC(C)CCl + hydrogen atom, [H]	104.7

**CC(CO)OS(C)(=O)=O**

bond	radicals formed	enthalpy of homolysis (kcal/mol)
C-C	methyl radical, [CH3] + CS(=O)(=O)O[CH]CO	93.5
C-C	C[CH]OS(C)(=O)=O + [CH2]O	88.4
C-O	[CH2]C(C)OS(C)(=O)=O + hydroxyl radical, [OH]	97.3
C-O	C[CH]CO + CS([O])(=O)=O	91.7
O-S	CC([O])CO + C[S](=O)=O	82.8
C-S	CC(CO)O[S](=O)=O + methyl radical, [CH3]	79.1
C-H	[CH2]C(CO)OS(C)(=O)=O + hydrogen atom, [H]	103.6
C-H	C[C](CO)OS(C)(=O)=O + hydrogen atom, [H]	99.4
C-H	CC([CH]O)OS(C)(=O)=O + hydrogen atom, [H]	92.7
O-H	CC(C[O])OS(C)(=O)=O + hydrogen atom, [H]	107.1
C-H	[CH2]S(=O)(=O)OC(C)CO + hydrogen atom, [H]	105.2

**CC(Cl)OS(C)(=O)=O**

bond	radicals formed	enthalpy of homolysis (kcal/mol)
C-C	methyl radical, [CH3] + CS(=O)(=O)O[CH]Cl	94.8
C-Cl	C[CH]OS(C)(=O)=O + chlorine atom, [Cl]	84.2
C-O	C[CH]Cl + CS([O])(=O)=O	87.1
O-S	CC([O])Cl + C[S](=O)=O	79.6
C-S	CC(Cl)O[S](=O)=O + methyl radical, [CH3]	79.5
C-H	[CH2]C(Cl)OS(C)(=O)=O + hydrogen atom, [H]	103.2
C-H	C[C](Cl)OS(C)(=O)=O + hydrogen atom, [H]	99.1
C-H	[CH2]S(=O)(=O)OC(C)Cl + hydrogen atom, [H]	104.8